## Bond lengths and angles (calculated, isolated molecules, atoms numbered as in the SMILES, hydrogens last)

### NS(=O)(=O)[C@@H]1CS[C@@H](OC(F)(F)F)[C@@H]2SCCC[C@H]2[C@@H]1NB(O)O

{"bond": "N1-S2", "length_angstrom": 1.636}
{"bond": "S2=O3", "length_angstrom": 1.430}
{"bond": "S2=O4", "length_angstrom": 1.434}
{"bond": "S2-C5", "length_angstrom": 1.802}
{"bond": "C5-C6", "length_angstrom": 1.527}
{"bond": "C6-S7", "length_angstrom": 1.810}
{"bond": "S7-C8", "length_angstrom": 1.806}
{"bond": "C8-O9", "length_angstrom": 1.442}
{"bond": "O9-C10", "length_angstrom": 1.343}
{"bond": "C10-F11", "length_angstrom": 1.320}
{"bond": "C10-F12", "length_angstrom": 1.337}
{"bond": "C10-F13", "length_angstrom": 1.334}
{"bond": "C8-C14", "length_angstrom": 1.537}
{"bond": "C14-S15", "length_angstrom": 1.820}
{"bond": "S15-C16", "length_angstrom": 1.804}
{"bond": "C16-C17", "length_angstrom": 1.517}
{"bond": "C17-C18", "length_angstrom": 1.523}
{"bond": "C18-C19", "length_angstrom": 1.528}
{"bond": "C19-C20", "length_angstrom": 1.563}
{"bond": "C20-N21", "length_angstrom": 1.444}
{"bond": "N21-B22", "length_angstrom": 1.406}
{"bond": "B22-O23", "length_angstrom": 1.376}
{"bond": "B22-O24", "length_angstrom": 1.381}
{"bond": "C20-C5", "length_angstrom": 1.538}
{"bond": "C19-C14", "length_angstrom": 1.532}

{"angle": "N1-S2-O3", "value_degrees": 105.4}
{"angle": "N1-S2-O4", "value_degrees": 109.1}
{"angle": "N1-S2-C5", "value_degrees": 106.4}
{"angle": "O3-S2-O4", "value_degrees": 121.2}
{"angle": "O3-S2-C5", "value_degrees": 106.3}
{"angle": "O4-S2-C5", "value_degrees": 107.6}
{"angle": "S2-C5-C6", "value_degrees": 112.4}
{"angle": "S2-C5-C20", "value_degrees": 115.1}
{"angle": "C6-C5-C20", "value_degrees": 115.1}
{"angle": "C5-C6-S7", "value_degrees": 119.6}
{"angle": "C6-S7-C8", "value_degrees": 101.3}
{"angle": "S7-C8-O9", "value_degrees": 111.1}
{"angle": "S7-C8-C14", "value_degrees": 115.2}
{"angle": "O9-C8-C14", "value_degrees": 108.8}

### NS(=O)(=O)[C@@H]1CS[C@@H](OC(F)(F)F)[C@@H]2SCCC[C@H]2[C@H]1NB(O)O

{"bond": "N1-S2", "length_angstrom": 1.649}
{"bond": "S2=O3", "length_angstrom": 1.427}
{"bond": "S2=O4", "length_angstrom": 1.436}
{"bond": "S2-C5", "length_angstrom": 1.785}
{"bond": "C5-C6", "length_angstrom": 1.518}
{"bond": "C6-S7", "length_angstrom": 1.805}
{"bond": "S7-C8", "length_angstrom": 1.821}
{"bond": "C8-O9", "length_angstrom": 1.428}
{"bond": "O9-C10", "length_angstrom": 1.347}
{"bond": "C10-F11", "length_angstrom": 1.334}
{"bond": "C10-F12", "length_angstrom": 1.318}
{"bond": "C10-F13", "length_angstrom": 1.334}
{"bond": "C8-C14", "length_angstrom": 1.524}
{"bond": "C14-S15", "length_angstrom": 1.832}
{"bond": "S15-C16", "length_angstrom": 1.802}
{"bond": "C16-C17", "length_angstrom": 1.527}
{"bond": "C17-C18", "length_angstrom": 1.530}
{"bond": "C18-C19", "length_angstrom": 1.536}
{"bond": "C19-C20", "length_angstrom": 1.550}
{"bond": "C20-N21", "length_angstrom": 1.438}
{"bond": "N21-B22", "length_angstrom": 1.424}
{"bond": "B22-O23", "length_angstrom": 1.369}
{"bond": "B22-O24", "length_angstrom": 1.370}
{"bond": "C20-C5", "length_angstrom": 1.556}
{"bond": "C19-C14", "length_angstrom": 1.545}

{"angle": "N1-S2-O3", "value_degrees": 108.2}
{"angle": "N1-S2-O4", "value_degrees": 106.8}
{"angle": "N1-S2-C5", "value_degrees": 103.7}
{"angle": "O3-S2-O4", "value_degrees": 121.2}
{"angle": "O3-S2-C5", "value_degrees": 108.3}
{"angle": "O4-S2-C5", "value_degrees": 107.3}
{"angle": "S2-C5-C6", "value_degrees": 110.5}
{"angle": "S2-C5-C20", "value_degrees": 110.2}
{"angle": "C6-C5-C20", "value_degrees": 117.8}
{"angle": "C5-C6-S7", "value_degrees": 111.3}
{"angle": "C6-S7-C8", "value_degrees": 99.9}
{"angle": "S7-C8-O9", "value_degrees": 104.4}
{"angle": "S7-C8-C14", "value_degrees": 115.0}
{"angle": "O9-C8-C14", "value_degrees": 107.2}

### COc1nnoc1F

{"bond": "C1-O2", "length_angstrom": 1.430}
{"bond": "O2-C3", "length_angstrom": 1.335}
{"bond": "C3:N4", "length_angstrom": 1.361}
{"bond": "N4:N5", "length_angstrom": 1.268}
{"bond": "N5:O6", "length_angstrom": 1.428}
{"bond": "O6:C7", "length_angstrom": 1.320}
{"bond": "C7-F8", "length_angstrom": 1.302}
{"bond": "C7:C3", "length_angstrom": 1.357}

{"angle": "C1-O2-C3", "value_degrees": 114.4}
{"angle": "O2-C3-N4", "value_degrees": 125.9}
{"angle": "O2-C3-C7", "value_degrees": 128.2}
{"angle": "N4-C3-C7", "value_degrees": 105.9}
{"angle": "C3-N4-N5", "value_degrees": 110.8}
{"angle": "N4-N5-O6", "value_degrees": 107.9}
{"angle": "N5-O6-C7", "value_degrees": 105.4}
{"angle": "O6-C7-F8", "value_degrees": 117.9}
{"angle": "O6-C7-C3", "value_degrees": 110.0}
{"angle": "F8-C7-C3", "value_degrees": 132.1}